# Conformers (calculated, gas phase, atoms numbered as in the SMILES, hydrogens last, from a machine-learned potential, ±0.1 kcal/mol)

## FC(F)[C@@H]1CCNc2nncnc2[C@@H]1C#Cc1nccs1

| conformer | shape | energy above the lowest (kcal/mol) |
| --- | --- | --- |
| 1 | F1-C2-C4-C5 -59° | 0.00 |
| 2 | F1-C2-C4-C5 -173° | 0.08 |
| 3 | F1-C2-C4-C5 -173° | 1.25 |
| 4 | F1-C2-C4-C5 54° | 2.02 |
| 5 | F1-C2-C4-C5 60° | 3.21 |

## FC(F)[C@@H]1CCON1

| conformer | shape | energy above the lowest (kcal/mol) |
| --- | --- | --- |
| 1 | F1-C2-C4-C5 50° | 0.00 |
| 2 | F1-C2-C4-C5 55° | 0.29 |
| 3 | F1-C2-C4-C5 175° | 1.49 |
| 4 | F1-C2-C4-C5 -178° | 2.27 |

## FC(F)[C@@H]1CCS[C@@H]2CN[C@@]21Cl

| conformer | shape | energy above the lowest (kcal/mol) |
| --- | --- | --- |
| 1 | F1-C2-C4-C5 -50° | 0.00 |
| 2 | F1-C2-C4-C5 -61° | 1.56 |
| 3 | F1-C2-C4-C5 85° | 3.19 |
| 4 | F1-C2-C4-C5 -53° | 4.90 |
| 5 | F1-C2-C4-C5 65° | 6.17 |

## FC(F)[C@@H]1CCS[C@@H]2CN[C@]21Cl

| conformer | shape | energy above the lowest (kcal/mol) |
| --- | --- | --- |
| 1 | F1-C2-C4-C5 -65°; C2 on C4 equatorial; C9 on C8 equatorial; N10 on C11 equatorial; Cl12 on C11 axial | 0.00 |
| 2 | F1-C2-C4-C5 167°; C2 on C4 equatorial; C9 on C8 equatorial; N10 on C11 equatorial; Cl12 on C11 axial | 3.32 |
| 3 | F1-C2-C4-C5 -58°; C2 on C4 equatorial; C9 on C8 equatorial; N10 on C11 equatorial; Cl12 on C11 axial | 5.46 |
| 4 | F1-C2-C4-C5 -79°; C2 on C4 equatorial; C9 on C8 equatorial; N10 on C11 equatorial; Cl12 on C11 axial | 8.02 |

## FC(F)[C@@H]1CCS[C@H]2CN[C@@]21Cl

| conformer | shape | energy above the lowest (kcal/mol) |
| --- | --- | --- |
| 1 | F1-C2-C4-C5 49°; C2 on C4 axial; C9 on C8 equatorial; N10 on C11 equatorial; Cl12 on C11 axial | 0.00 |
| 2 | F1-C2-C4-C5 -45°; C2 on C4 axial; C9 on C8 equatorial; N10 on C11 equatorial; Cl12 on C11 axial | 1.27 |
| 3 | F1-C2-C4-C5 64° | 3.75 |
| 4 | F1-C2-C4-C5 61° | 7.31 |

## FC(F)[C@@H]1CCS[C@H]2CN[C@]21Cl

| conformer | shape | energy above the lowest (kcal/mol) |
| --- | --- | --- |
| 1 | F1-C2-C4-C5 -175° | 0.00 |
| 2 | F1-C2-C4-C5 75°; C2 on C4 axial; C9 on C8 axial; N10 on C11 axial; Cl12 on C11 equatorial | 1.13 |
| 3 | F1-C2-C4-C5 48° | 2.93 |
| 4 | F1-C2-C4-C5 -143° | 3.52 |
| 5 | F1-C2-C4-C5 -29° | 4.00 |